Computed geometry and vibrations (isolated molecules, Å, at the energy minimum)

O=C(O)[C@@H]1CC[C@@H]2[C@@H](Nc3ncns3)NCN[C@@H]2CC1, C12H19N5O2S

39
C12H19N5O2S
N 2.7720 0.0952 -5.3959
N 0.5778 -1.2945 -1.2749
S 1.4478 -0.1426 -4.4175
H -0.0321 2.0161 2.1417
H 4.6100 0.9964 -5.1236
C -2.4103 0.9030 1.0952
C -0.1845 0.7566 -0.2220
H -0.3007 0.2511 -2.3175
H 1.1319 0.9983 2.9615
C 0.7077 0.3770 0.9751
C -0.8309 0.2255 3.0659
H 2.4657 -1.1752 -0.2889
O -1.8526 -2.2563 2.0654
H 0.0811 -1.5428 1.3327
H -2.9715 0.5014 3.1018
H -1.7215 -0.7416 -0.1379
H -2.1526 0.7016 -1.0141
H 1.5508 -2.6722 -0.0630
C 1.4599 -1.5916 -0.1444
C 3.6611 0.7356 -4.6792
N 3.4140 1.0741 -3.3833
C 0.4059 0.1282 -1.4924
C 2.2045 0.6604 -3.0788
H -3.4757 0.8935 0.8656
H 2.2332 1.2034 -1.1672
C 0.2596 0.9761 2.3068
H -0.4668 -0.7764 3.2902
H -4.0879 -2.3823 1.7630
C -2.6049 -1.3170 2.1476
C -2.2202 0.1204 2.4087
N 0.9397 -1.0579 1.0908
H -0.1394 1.8439 -0.3417
H -0.9516 0.7249 4.0275
H -2.1390 1.9460 1.2685
H 1.6942 0.8154 0.7771
H 0.8987 -1.7533 -2.1184
O -3.9332 -1.4514 1.9671
C -1.6516 0.3480 -0.1096
N 1.6117 0.8628 -1.8820

Frequencies (harmonic, cm-1): 33, 33, 42, 58, 80, 115, 142, 159, 194, 216, 240, 276, 292, 307, 323, 336, 366, 378, 394, 436, 458, 478, 551, 557, 566, 589, 608, 626, 644, 660, 664, 686, 717, 729, 765, 772, 787, 829, 868, 889, 892, 901, 911, 934, 941, 950, 968, 1016, 1039, 1053, 1069, 1077, 1126, 1140, 1149, 1162, 1164, 1174, 1183, 1202, 1220, 1241, 1253, 1283, 1292, 1300, 1301, 1304, 1314, 1329, 1335, 1359, 1365, 1373, 1383, 1394, 1405, 1409, 1419, 1426, 1434, 1452, 1484, 1490, 1498, 1501, 1504, 1506, 1518, 1540, 1582, 1800, 2974, 2979, 3023, 3030, 3036, 3039, 3046, 3052, 3066, 3080, 3081, 3095, 3106, 3110, 3222, 3491, 3522, 3617, 3770
Zero-point energy: 206.2 kcal/mol
Entropy at 298.15 K (vibrations below 60 cm^-1 counted as 60): 560.8 J/(mol K)
Rotational constants (GHz): 0.815, 0.152, 0.146

O=C(O)[C@@H]1CC[C@@H]2[C@@H](Nc3ncns3)NCN[C@H]2CC1, C12H19N5O2S

39
C12H19N5O2S
N 1.1188 2.2141 1.3790
O 0.5085 -2.8488 -4.2380
H -1.6503 -1.0450 2.1566
H 0.8488 -1.8468 0.9065
C 0.1050 0.1120 0.4531
C 0.9461 0.7818 1.5509
H -1.2834 -1.5488 -3.0688
H -1.2377 -3.0767 0.3391
S -1.4334 2.8364 2.2412
N 0.3017 0.5974 2.8366
N -2.0376 4.2906 1.7046
C -0.1308 -1.3542 0.8375
H 0.8275 -2.6528 -1.2165
C 0.7477 -1.6963 -3.5748
O 1.7281 -1.0287 -3.7811
H -0.5985 -3.4154 -1.8666
H 0.8638 1.0426 3.5537
C -0.2254 -2.4788 -1.4559
H 1.8281 2.5012 0.7236
C -0.2431 0.0394 -2.0737
C -0.9662 -2.1470 -0.1614
N -0.7299 -1.4725 2.1670
C 0.0806 -0.8132 3.1569
C -0.3284 -1.4075 -2.5576
H 1.6334 -0.3031 -1.0343
C 0.0455 3.0606 1.3704
H -1.2999 5.8029 0.4996
N 0.0634 4.2014 0.7208
H 1.0291 -1.3640 3.2162
H -1.2382 0.3616 -1.7613
C -1.1206 4.8393 0.9527
H -0.4083 -0.8672 4.1272
H -0.8717 0.6105 0.4586
H 1.2514 -2.9720 -4.8422
H -1.9014 -1.6188 -0.3732
H 1.0559 1.3466 -1.0121
C 0.7330 0.3080 -0.9260
H 1.9594 0.3522 1.5186
H 0.0288 0.6591 -2.9269

Frequencies (harmonic, cm-1): 29, 33, 47, 50, 64, 92, 137, 172, 193, 212, 253, 267, 277, 289, 310, 312, 362, 390, 431, 439, 467, 505, 520, 528, 569, 574, 588, 596, 631, 644, 660, 673, 733, 740, 764, 783, 819, 835, 863, 885, 890, 908, 925, 931, 956, 1001, 1014, 1042, 1044, 1069, 1081, 1109, 1125, 1133, 1142, 1162, 1172, 1183, 1197, 1200, 1203, 1230, 1244, 1270, 1287, 1292, 1305, 1309, 1315, 1335, 1349, 1351, 1359, 1381, 1386, 1391, 1396, 1405, 1408, 1410, 1423, 1440, 1473, 1488, 1494, 1497, 1501, 1503, 1509, 1515, 1574, 1810, 2945, 2970, 2981, 3012, 3021, 3030, 3036, 3043, 3056, 3080, 3086, 3100, 3100, 3106, 3221, 3491, 3502, 3606, 3770
Zero-point energy: 205.9 kcal/mol
Entropy at 298.15 K (vibrations below 60 cm^-1 counted as 60): 566.1 J/(mol K)
Rotational constants (GHz): 0.534, 0.184, 0.155

O=C(O)[C@@H]1CC[C@@H]2[C@H](Nc3ncns3)NCN[C@@H]2CC1, C12H19N5O2S

39
C12H19N5O2S
H 2.2600 3.1176 1.9189
N 0.4641 -0.8426 2.6253
C 2.1438 2.1624 1.4117
O -2.4500 -1.0321 -3.8445
H 0.0844 2.2484 -1.9243
C -0.2693 -4.2347 2.7337
C -1.8187 0.8414 -0.7664
H 0.6674 2.8777 0.2359
N -0.5091 -2.9375 3.0754
H -0.8941 -5.0151 3.1415
O -3.2215 0.9673 -3.1974
H 1.7967 1.1617 3.1655
H 1.5567 1.6182 -2.5939
N 1.5369 2.3686 0.1217
C 0.7182 1.3616 -1.9462
C -1.0350 0.5467 0.5162
N 0.7017 -4.5508 1.9149
C 0.4251 0.1421 0.3143
H -1.4796 -1.1163 -1.5828
H 0.4455 -0.8405 -0.1678
H -0.1646 0.3854 -3.6229
C -2.4769 0.0384 -3.0205
H 2.1224 -0.5147 1.4562
H 0.5585 -0.7153 -2.4894
H 2.2471 0.6109 -0.6604
H -0.3473 -0.4237 3.0546
C 1.1578 -0.0176 1.6581
C 1.2701 1.0968 -0.5454
H 3.1422 1.7402 1.2336
H -3.1021 -0.8586 -4.5350
H -1.0914 1.4074 1.1850
H -1.5324 -0.2779 1.0331
S 1.4493 -3.1300 1.4834
C -1.4496 -0.0799 -1.9251
C -0.0440 0.1913 -2.5569
H -1.6977 1.8775 -1.0763
N 1.3397 1.2838 2.2689
C 0.3782 -2.1864 2.4652
H -2.8825 0.7281 -0.5581

Frequencies (harmonic, cm-1): 7, 32, 41, 42, 62, 98, 125, 166, 177, 199, 224, 244, 261, 313, 329, 334, 359, 376, 423, 443, 474, 494, 539, 543, 566, 600, 606, 621, 643, 657, 661, 695, 710, 740, 754, 771, 801, 843, 866, 876, 892, 898, 923, 934, 945, 993, 1004, 1016, 1027, 1054, 1079, 1092, 1122, 1142, 1152, 1160, 1170, 1175, 1204, 1209, 1233, 1250, 1259, 1274, 1282, 1295, 1305, 1306, 1319, 1332, 1337, 1355, 1358, 1364, 1366, 1381, 1388, 1408, 1414, 1428, 1431, 1442, 1483, 1489, 1497, 1498, 1506, 1510, 1514, 1529, 1587, 1812, 2913, 2970, 2989, 3028, 3030, 3046, 3052, 3058, 3069, 3078, 3090, 3095, 3108, 3115, 3224, 3502, 3509, 3587, 3769
Zero-point energy: 206.0 kcal/mol
Entropy at 298.15 K (vibrations below 60 cm^-1 counted as 60): 568.7 J/(mol K)
Rotational constants (GHz): 0.401, 0.215, 0.162

O=C(O)[C@@H]1CC[C@@H]2[C@H](Nc3ncns3)NCN[C@H]2CC1, C12H19N5O2S

39
C12H19N5O2S
N 0.5007 4.6649 3.5094
H -2.7535 0.7134 -1.3821
C -0.1135 0.4521 -0.7612
H -2.3441 1.5310 1.3809
H -0.2881 0.7437 -1.8056
N 0.3342 1.5278 1.3935
H -1.0966 -3.6980 -0.7710
C 1.2140 3.6764 3.9800
H 0.9969 0.7880 1.5668
C -1.5964 -1.6225 -1.0466
H 3.2716 -4.5681 -0.9390
N -1.2197 2.5621 -0.0141
C -0.6100 -2.7274 -0.6671
H 1.3404 -0.8290 0.2384
H -1.2468 -0.5517 0.7601
C 1.2700 -1.3910 -1.8430
H 0.7788 2.3922 -0.4738
H -3.2797 2.3929 0.1587
C 0.6899 -2.7702 -1.4729
H 2.0196 0.3613 -0.8549
C 1.1922 -0.3428 -0.7308
C 0.0014 1.7791 0.0018
H -0.3593 -2.6303 0.3900
S -0.2337 4.1292 2.1163
C 1.7510 -3.5127 -0.6966
H 0.7389 -1.0171 -2.7201
C 0.5128 2.5756 2.2525
H -1.5975 -1.4466 -2.1279
C -1.3606 -0.3131 -0.3030
H -1.3233 3.0116 -0.9141
N -2.5580 0.5238 -0.4044
H 0.5366 -3.3155 -2.4045
O 1.8901 -3.4956 0.4995
C -2.4025 1.7710 0.3194
H 1.7759 3.8026 4.8935
H 2.3055 -1.5306 -2.1558
N 1.2678 2.4823 3.3223
O 2.5996 -4.1754 -1.5106
H -2.6047 -1.9437 -0.7840

Frequencies (harmonic, cm-1): 30, 34, 42, 52, 73, 103, 144, 162, 166, 214, 253, 263, 267, 294, 311, 328, 345, 386, 405, 443, 462, 521, 523, 545, 572, 583, 603, 623, 647, 670, 678, 701, 718, 757, 770, 773, 784, 809, 834, 875, 893, 900, 919, 932, 948, 994, 1006, 1016, 1035, 1061, 1080, 1114, 1118, 1127, 1140, 1156, 1162, 1171, 1192, 1204, 1210, 1230, 1244, 1275, 1289, 1300, 1302, 1312, 1322, 1331, 1349, 1350, 1358, 1367, 1384, 1387, 1400, 1406, 1410, 1412, 1437, 1441, 1488, 1490, 1493, 1496, 1496, 1502, 1509, 1513, 1576, 1808, 2969, 2984, 3010, 3016, 3025, 3040, 3048, 3061, 3069, 3071, 3084, 3086, 3096, 3129, 3219, 3484, 3540, 3598, 3767
Zero-point energy: 206.0 kcal/mol
Entropy at 298.15 K (vibrations below 60 cm^-1 counted as 60): 565.5 J/(mol K)
Rotational constants (GHz): 0.603, 0.164, 0.140

C=C[C@@H]1CC[C@@H](CCO)[C@H]([C@@H](C)[C@@H](Br)C(=O)S(C)(=O)=O)C1, C15H25BrO4S

46
C15H25BrO4S
H -1.3328 1.1665 -5.1295
H -2.1073 -0.6975 -0.5473
H -3.3443 -1.4051 3.8319
Br -2.9040 -3.0116 -0.6299
H -1.3613 -0.2567 -2.6799
S -2.6444 -0.1131 1.9978
C -1.6372 -1.5966 -0.1570
O -1.1846 -2.3115 2.1313
H -0.5131 -1.9632 -1.8719
H -0.4747 2.5289 -3.4765
H -1.9473 2.1699 -2.5792
O -1.9520 1.4681 -4.4625
H 1.3733 -3.1970 -0.9046
H -1.7888 -0.5669 4.1421
H -0.8107 1.0162 -0.6127
H -3.3231 0.3583 4.1389
C 0.4353 -3.0971 -0.3582
C -0.5840 0.5097 -2.6865
H 0.6547 -3.0939 0.7050
C -0.2734 -1.8264 -0.8156
C 1.2071 -0.3332 0.6688
H 0.8350 2.3899 0.7946
H 4.8028 0.5129 1.6927
C -1.2209 1.7569 -3.2792
H 1.8377 1.5848 -1.9766
C 2.7860 1.0011 2.0530
C 1.6273 2.0615 0.1145
H 3.0817 0.4862 0.0221
C 0.6362 -0.5782 -0.7299
H 0.4073 -0.0408 1.3552
H 1.6591 -1.2433 1.0632
O -1.8014 1.0391 1.8293
H 4.3864 0.9965 3.4270
C -1.6830 -1.5482 1.3544
H 0.5856 2.7629 -1.6209
H -0.1748 -3.9733 -0.5696
C 1.0373 1.8346 -1.2704
C -2.7820 -0.4840 3.7131
H 0.2064 0.1510 -3.3572
C -0.0015 0.7096 -1.2864
C 4.0574 0.8281 2.4118
O -3.9407 -0.1422 1.3900
C 2.2517 0.7852 0.6726
H 2.3740 2.8566 0.0819
H 2.0600 1.3197 2.7965
H 1.4852 -0.8145 -1.3864

Frequencies (harmonic, cm-1): 20, 30, 38, 40, 50, 67, 71, 87, 114, 124, 131, 142, 152, 159, 182, 189, 194, 222, 228, 244, 249, 263, 269, 299, 311, 330, 353, 361, 373, 423, 439, 456, 493, 496, 509, 540, 587, 595, 646, 686, 739, 770, 781, 796, 804, 848, 870, 892, 929, 933, 962, 971, 974, 985, 998, 1007, 1021, 1022, 1035, 1046, 1081, 1085, 1098, 1112, 1116, 1127, 1137, 1157, 1170, 1180, 1198, 1203, 1224, 1258, 1279, 1287, 1306, 1312, 1323, 1329, 1329, 1341, 1351, 1354, 1362, 1365, 1369, 1384, 1392, 1396, 1404, 1410, 1411, 1425, 1430, 1452, 1458, 1465, 1484, 1491, 1494, 1499, 1502, 1519, 1524, 1692, 1794, 2976, 2996, 3000, 3004, 3017, 3022, 3035, 3038, 3050, 3052, 3067, 3070, 3077, 3083, 3096, 3098, 3122, 3122, 3127, 3142, 3154, 3173, 3190, 3232, 3844
Zero-point energy: 243.6 kcal/mol
Entropy at 298.15 K (vibrations below 60 cm^-1 counted as 60): 694.1 J/(mol K)
Rotational constants (GHz): 0.242, 0.182, 0.145

C=C[C@@H]1CC[C@H](CCO)[C@@H]([C@@H](C)[C@@H](Br)C(=O)S(C)(=O)=O)C1, C15H25BrO4S

46
C15H25BrO4S
C -0.7859 1.1171 0.7876
H 2.5267 2.0929 2.6689
C -2.8497 1.0202 -0.7324
O -0.1622 -2.8721 -3.8636
H 2.6762 0.9366 0.4771
H 2.7139 -1.9011 3.0903
C 1.0605 1.7818 -1.9617
H -0.8861 2.1492 0.4214
C -1.9992 0.3026 0.3058
O -1.7983 -1.4531 -2.6546
H 0.8875 1.7353 -3.0371
C 2.0465 0.0890 3.0504
H -0.7192 0.1418 2.6940
C 0.4067 1.9668 2.8617
H -1.8631 -3.6302 -0.8756
O -3.8846 0.2016 -1.2400
H -3.3338 1.8836 -0.2750
C -0.7660 1.1683 2.3163
H -1.7087 1.5914 2.6702
S -0.8035 -2.4932 -2.6403
H 2.1255 1.9292 -1.7931
H -2.2697 -4.2512 -2.5057
H 1.8957 0.0967 4.1267
H 2.6750 -1.1185 1.4233
H -2.2253 1.4002 -1.5487
H -0.4811 0.3775 -1.6123
H 0.5292 2.6508 -1.5751
H 0.6113 -0.4716 0.6300
H 0.3848 1.9783 3.9534
H 1.1718 -0.6470 -2.9990
H 0.3229 3.0055 2.5293
C 1.7326 1.3419 0.8401
C 1.7377 1.3949 2.3679
Br 3.1408 -0.8887 -1.5526
C 0.5502 0.5554 0.2580
C 0.5492 -1.9913 -1.4865
H -3.4651 -0.4673 -1.7891
O 0.7686 -2.6742 -0.5294
H -0.6961 -4.6692 -1.7580
H -2.6443 0.0556 1.1507
H -1.6728 -0.6544 -0.1114
C 2.5010 -1.0301 2.4871
C -1.4713 -3.9152 -1.8476
C 1.2399 -0.7197 -1.9140
C 0.5543 0.5105 -1.2896
H 1.6774 2.3733 0.4820

Frequencies (harmonic, cm-1): 18, 25, 52, 62, 74, 78, 103, 112, 121, 135, 144, 146, 162, 167, 179, 197, 210, 226, 242, 268, 282, 292, 321, 326, 336, 351, 387, 392, 424, 432, 461, 476, 484, 513, 533, 548, 574, 598, 677, 686, 734, 757, 777, 806, 824, 831, 866, 898, 940, 945, 953, 970, 973, 976, 992, 1016, 1019, 1028, 1033, 1041, 1066, 1077, 1095, 1100, 1111, 1115, 1136, 1156, 1158, 1175, 1178, 1205, 1229, 1251, 1253, 1283, 1306, 1315, 1317, 1332, 1334, 1345, 1352, 1356, 1362, 1365, 1376, 1381, 1383, 1392, 1404, 1412, 1415, 1420, 1432, 1451, 1456, 1459, 1487, 1492, 1501, 1503, 1505, 1515, 1522, 1690, 1801, 2967, 3001, 3002, 3016, 3022, 3031, 3035, 3041, 3048, 3064, 3065, 3066, 3067, 3071, 3088, 3093, 3103, 3114, 3123, 3130, 3151, 3172, 3189, 3237, 3808
Zero-point energy: 244.3 kcal/mol
Entropy at 298.15 K (vibrations below 60 cm^-1 counted as 60): 672.3 J/(mol K)
Rotational constants (GHz): 0.264, 0.213, 0.148